**Conformers (computed, gas phase, atoms numbered as in the SMILES, hydrogens last, ±0.4 kJ/mol)**

**CCc1cccc(/C=C\c2ccccc2)c1**

conformer	shape	energy above the lowest (kJ/mol)
1	C1-C2-C3-C4 -98°; C6-C7-C8-C9 141°; C8-C9-C10-C11 -43°	0.00
2	C1-C2-C3-C4 91°; C6-C7-C8-C9 141°; C8-C9-C10-C11 -41°	2.01
3	C1-C2-C3-C4 97°; C6-C7-C8-C9 -40°; C8-C9-C10-C11 -39°	3.01
4	C1-C2-C3-C4 -86°; C6-C7-C8-C9 -40°; C8-C9-C10-C11 -40°	3.15

**Clc1ccc([C@H]2CC[C@@H]2c2ccccc2)cc1**

conformer	shape	energy above the lowest (kJ/mol)
1	C4-C5-C6-C7 25°; C8-C9-C10-C11 -54°	0.00
2	C4-C5-C6-C7 -54°; C8-C9-C10-C11 -155°	0.64
3	C4-C5-C6-C7 -45°; C8-C9-C10-C11 -42°	0.71
4	C4-C5-C6-C7 -44°; C8-C9-C10-C11 -45°	0.75
5	C4-C5-C6-C7 -127°; C8-C9-C10-C11 -125°	1.96

**F[C@H](Br)CC1CC1**

conformer	shape	energy above the lowest (kJ/mol)
1	F1-C2-C4-C5 -63°; C2-C4-C5-C6 -152°	0.00
2	F1-C2-C4-C5 -174°; C2-C4-C5-C6 80°	0.01
3	F1-C2-C4-C5 -171°; C2-C4-C5-C6 -163°	3.23
4	F1-C2-C4-C5 -74°; C2-C4-C5-C6 -50°	12.18

**COC(=O)c1cc(C2CC2)nc(C(C)(C)C)n1**

conformer	shape	energy above the lowest (kJ/mol)
1	C1-O2-C3-O4 0°; O2-C3-C5-C6 -178°; C6-C7-C8-C9 -144°; N11-C12-C13-C14 -173°	0.00
2	C1-O2-C3-O4 0°; O2-C3-C5-C6 0°; C6-C7-C8-C9 -146°; N11-C12-C13-C14 162°	5.41
3	C1-O2-C3-O4 0°; O2-C3-C5-C6 3°; C6-C7-C8-C9 145°; N11-C12-C13-C14 86°	5.64
4	C1-O2-C3-O4 0°; O2-C3-C5-C6 -180°; C6-C7-C8-C9 35°; N11-C12-C13-C14 6°	6.97
5	C1-O2-C3-O4 0°; O2-C3-C5-C6 1°; C6-C7-C8-C9 35°; N11-C12-C13-C14 -177°	11.94

**CN([C@H]1CCCCN1)[C@H]1CCSCC[C@@H]1[Si](C)(C)C**

conformer	shape	energy above the lowest (kJ/mol)
1	C1-N2-C3-C4 82°; C1-N2-C9-C10 -49°; C14-C15-Si16-C17 -67°; N2 on C3 equatorial	0.00
2	C1-N2-C3-C4 164°; C1-N2-C9-C10 -61°; C14-C15-Si16-C17 35°; N2 on C3 equatorial	0.31
3	C1-N2-C3-C4 -47°; C1-N2-C9-C10 76°; C14-C15-Si16-C17 56°; N2 on C3 equatorial	3.33
4	C1-N2-C3-C4 83°; C1-N2-C9-C10 -51°; C14-C15-Si16-C17 169°; N2 on C3 equatorial	4.00
5	C1-N2-C3-C4 155°; C1-N2-C9-C10 -57°; C14-C15-Si16-C17 -88°; N2 on C3 equatorial	8.17

**CN([C@H]1CCCCN1)[C@@H]1CCSCC[C@@H]1[Si](C)(C)C**

conformer	shape	energy above the lowest (kJ/mol)
1	C1-N2-C3-C4 -46°; C1-N2-C9-C10 64°; C14-C15-Si16-C17 65°; N2 on C3 equatorial	0.00
2	C1-N2-C3-C4 -83°; C1-N2-C9-C10 -87°; C14-C15-Si16-C17 180°; N2 on C3 equatorial	6.92
3	C1-N2-C3-C4 176°; C1-N2-C9-C10 71°; C14-C15-Si16-C17 174°; N2 on C3 equatorial	8.15
4	C1-N2-C3-C4 65°; C1-N2-C9-C10 63°; C14-C15-Si16-C17 178°; N2 on C3 equatorial	12.98
5	C1-N2-C3-C4 160°; C1-N2-C9-C10 26°; C14-C15-Si16-C17 153°; N2 on C3 equatorial	19.65